Computed enthalpies of homolysis (gas phase, 298.15 K, some bonds left out, ±0.5 kcal/mol)

**COC(=O)C1CN(OC)CCO1**

| bond | radicals formed | enthalpy of homolysis (kcal/mol) |
| --- | --- | --- |
| N-O | COC(=O)C1C[N]CCO1 + methoxy radical (C[O]) | 54.7 |
| C-O | COC(=O)C1CN([O])CCO1 + methyl radical ([CH3]) | 55.1 |
| C-O | methyl radical ([CH3]) + CON1CCOC(C([O])=O)C1 | 87.1 |
| C-C | CO[C]=O + CON1C[CH]OCC1 | 87.8 |
| C-H | [CH2]ON1CCOC(C(=O)OC)C1 + hydrogen atom ([H]) | 95.9 |
| C-H | COC(=O)C1CN(OC)[CH]CO1 + hydrogen atom ([H]) | 96.2 |
| C-H | COC(=O)C1[CH]N(OC)CCO1 + hydrogen atom ([H]) | 96.4 |
| C-H | COC(=O)C1CN(OC)C[CH]O1 + hydrogen atom ([H]) | 96.8 |
| C-O | methoxy radical (C[O]) + CON1CCOC([C]=O)C1 | 99.2 |
| C-H | [CH2]OC(=O)C1CN(OC)CCO1 + hydrogen atom ([H]) | 99.7 |

**C1CN(C2CC2)N=N1**

| bond | radicals formed | enthalpy of homolysis (kcal/mol) |
| --- | --- | --- |
| C-H | [CH]1CN(C2CC2)N=N1 + hydrogen atom ([H]) | 82.7 |
| C-N | C1CN=N[N]1 + [CH]1CC1 | 87.9 |
| C-H | [CH]1CN=NN1C1CC1 + hydrogen atom ([H]) | 90.8 |
| C-H | C1CN([C]2CC2)N=N1 + hydrogen atom ([H]) | 101.3 |
| C-H | [CH]1CC1N1CCN=N1 + hydrogen atom ([H]) | 109.7 |

**C=CC(C)CCC(F)(F)F**

| bond | radicals formed | enthalpy of homolysis (kcal/mol) |
| --- | --- | --- |
| C-C | C=C[CH]C + [CH2]CC(F)(F)F | 74.9 |
| C-C | C=C[CH]CCC(F)(F)F + methyl radical ([CH3]) | 76.4 |
| C-H | C=C[C](C)CCC(F)(F)F + hydrogen atom ([H]) | 83.7 |
| C-C | [CH2]C(C)C=C + [CH2]C(F)(F)F | 93.9 |
| C-C | vinyl radical ([CH]=C) + C[CH]CCC(F)(F)F | 99.5 |
| C-H | C=CC(C)[CH]CC(F)(F)F + hydrogen atom ([H]) | 99.9 |
| C-C | [CH2]CC(C)C=C + F[C](F)F | 101.9 |
| C-H | C=CC(C)C[CH]C(F)(F)F + hydrogen atom ([H]) | 101.9 |
| C-H | [CH2]C(C=C)CCC(F)(F)F + hydrogen atom ([H]) | 102.2 |
| C-H | C=[C]C(C)CCC(F)(F)F + hydrogen atom ([H]) | 108.1 |
| C-H | [CH]=CC(C)CCC(F)(F)F + hydrogen atom ([H]) | 111.1 |
| C-F | C=CC(C)CC[C](F)F + fluorine atom ([F]) | 127.9 |

**OC(=CC(F)F)CC1CO1**

| bond | radicals formed | enthalpy of homolysis (kcal/mol) |
| --- | --- | --- |
| C-H | OC([CH]C1CO1)=CC(F)F + hydrogen atom ([H]) | 86.7 |
| C-C | [CH2]C(O)=CC(F)F + [CH]1CO1 | 87.1 |
| O-H | [O]C(=CC(F)F)CC1CO1 + hydrogen atom ([H]) | 89.5 |
| C-H | OC(=C[C](F)F)CC1CO1 + hydrogen atom ([H]) | 95.1 |
| C-C | O[C]=CC(F)F + [CH2]C1CO1 | 102.6 |
| C-H | OC(=CC(F)F)C[C]1CO1 + hydrogen atom ([H]) | 103.5 |
| C-H | OC(=CC(F)F)CC1[CH]O1 + hydrogen atom ([H]) | 105.4 |
| C-F | OC(=C[CH]F)CC1CO1 + fluorine atom ([F]) | 107.1 |
| C-C | [CH]=C(O)CC1CO1 + F[CH]F | 109.9 |
| C-O | hydroxyl radical ([OH]) + FC(F)C=[C]CC1CO1 | 112.9 |
| C-H | OC(=[C]C(F)F)CC1CO1 + hydrogen atom ([H]) | 116.0 |